Computed positions (Å) and forces (eV/Å, ±0.009), a distorted molecule. Atoms in the order of the SMILES, hydrogens last

**CN(C)[C@H](O)CC(=O)CF**

Energy above the relaxed shape: 0.595 eV

Positions:
C1 -1.540 1.555 -1.803
N2 -1.209 0.387 -0.999
C3 -1.149 -0.912 -1.763
C4 -0.022 0.605 -0.227
O5 1.120 0.712 -1.075
C6 0.190 -0.493 0.803
C7 1.321 -0.170 1.736
O8 2.047 0.794 1.612
C9 1.574 -1.104 2.902
F10 0.704 -2.175 2.901
H11 -0.811 1.738 -2.599
H12 -2.520 1.407 -2.253
H13 -1.585 2.436 -1.164
H14 -1.017 -1.694 -1.228
H15 -0.381 -0.758 -2.596
H16 -2.129 -0.906 -2.335
H17 -0.160 1.551 0.303
H18 1.835 1.044 -0.523
H19 0.426 -1.446 0.325
H20 -0.716 -0.658 1.389
H21 1.449 -0.548 3.830
H22 2.595 -1.477 2.841

Forces:
C1 0.024 -0.495 -0.248
N2 0.318 -1.227 0.582
C3 -1.605 7.883 -5.939
C4 -0.114 0.122 0.031
O5 0.034 0.007 -0.003
C6 -0.006 0.039 -0.004
C7 0.008 -0.035 0.022
O8 0.008 0.007 -0.004
C9 -0.015 -0.002 0.000
F10 0.016 0.016 0.003
H11 0.013 0.025 -0.037
H12 -0.011 0.011 -0.014
H13 0.021 -0.085 0.033
H14 0.850 -4.977 3.607
H15 -0.590 -0.744 1.117
H16 0.995 -0.560 0.847
H17 0.040 0.027 0.015
H18 0.001 -0.002 -0.006
H19 0.016 -0.006 0.004
H20 -0.002 0.004 -0.003
H21 -0.003 -0.004 0.004
H22 0.001 -0.004 -0.005